Calculated deprotonation enthalpies (gas phase, 298.15 K, from a machine-learned potential, ±0.02 eV):

**CCC(S)C(=O)NCS**

ion formed: atom | deprotonation enthalpy (eV)
CCC([S-])C(=O)NCS: S | 14.548
CCC(S)C(=O)NC[S-]: S | 14.769
CCC(S)C(=O)[N-]CS: N | 15.024
CC[C-](S)C(=O)NCS: C | 15.394

**CCC(SC)C(=O)NCCl**

CCC(SC)C(=O)[N-]CCl: N | 14.978
CC[C-](SC)C(=O)NCCl: C | 15.279